# Reaction thermochemistry (calculated, gas phase, 298.15 K, machine-learned potential, ±2 kJ/mol)

reaction: type | ΔH (kJ/mol) | Gibbs energy of reaction (kJ/mol)
CS(=O)CCF + water, O ⇌ CSCCF + hydrogen peroxide, OO: reverse of the oxidation of the sulfur atom with hydrogen peroxide | 218 | 210
CCF + dimethyl sulfide, CSC ⇌ CSCCF + methane, C: reverse of the exchange of groups with methane | -9 | -3
CCSC + dimethyl sulfoxide, CS(C)=O ⇌ CSCCS(C)=O + methane, C: reverse of the exchange of groups with methane | -13 | -4
CS(=O)CCS(C)=O + water, O ⇌ CSCCS(C)=O + hydrogen peroxide, OO: reverse of the oxidation of the sulfur atom with hydrogen peroxide | 222 | 216
C=C[Si](C)(C)C + hydrogen chloride, Cl ⇌ C[Si](C)(C)CCCl: reverse of the loss of hydrogen chloride | -65 | -23
CC[Si](C)(C)C + chloromethane, CCl ⇌ C[Si](C)(C)CCCl + methane, C: reverse of the exchange of groups with methane | -24 | -19